# Enthalpies of homolysis of O=C1CC(C(F)(F)F)CN1Cl (calculated, gas phase, 298.15 K, from a machine-learned potential, ±0.5 kcal/mol)

| bond | radicals formed | enthalpy of homolysis (kcal/mol) |
| --- | --- | --- |
| C-F | O=C1CC([C](F)F)CN1Cl + [F] | 127.5 |
| C-H | O=C1C[C](C(F)(F)F)CN1Cl + [H] | 100.0 |
| C-C | O=C1C[CH]CN1Cl + F[C](F)F | 97.7 |
| C-H | O=C1[CH]C(C(F)(F)F)CN1Cl + [H] | 96.7 |
| C-H | O=C1CC(C(F)(F)F)[CH]N1Cl + [H] | 94.8 |
| Cl-N | O=C1CC(C(F)(F)F)C[N]1 + [Cl] | 63.3 |